Geometry, computed (gas phase, Å, at the energy minimum)

C1CN[C@@H]2CN[C@@H]3CCO[C@@]32C1, C9H16N2O

28
C1CN[C@@H]2CN[C@@H]3CCO[C@@]32C1
C -2.075 -1.071 0.806
C -1.731 -2.061 -0.313
N -0.327 -2.036 -0.744
C 0.032 -0.673 -1.073
C 1.463 -0.384 -1.485
N 1.595 1.080 -1.345
C 0.586 1.559 -0.365
C 1.249 2.048 0.915
C 1.648 0.727 1.545
O 0.586 -0.177 1.229
C -0.157 0.301 0.089
C -1.621 0.355 0.473
H -3.151 -1.093 0.989
H -1.580 -1.386 1.726
H -1.976 -3.076 -0.002
H -2.339 -1.840 -1.195
H 0.256 -2.324 0.036
H -0.631 -0.345 -1.883
H 2.156 -0.891 -0.810
H 1.694 -0.695 -2.501
H 1.425 1.515 -2.239
H -0.073 2.304 -0.811
H 2.093 2.703 0.718
H 0.520 2.565 1.541
H 1.744 0.762 2.629
H 2.586 0.365 1.115
H -1.775 1.020 1.326
H -2.198 0.747 -0.370

Rotational constants (GHz): 1.640, 0.922, 0.757

C1CN[C@@H]2CN[C@@H]3CCO[C@]32C1, C9H16N2O

28
C1CN[C@@H]2CN[C@@H]3CCO[C@]32C1
C 0.978 1.462 1.464
C 1.158 0.234 2.338
N -0.046 -0.583 2.254
C -0.422 -0.982 0.912
C 0.547 -1.967 0.159
N 0.596 -1.531 -1.270
C -0.557 -0.656 -1.378
C -0.781 0.434 -2.402
C -1.737 1.343 -1.574
O -1.647 0.951 -0.182
C -0.480 0.151 -0.101
C 0.765 1.035 0.017
H 1.857 2.103 1.542
H 0.113 2.026 1.816
H 1.295 0.518 3.380
H 2.066 -0.298 2.018
H 0.020 -1.391 2.856
H -1.415 -1.427 0.970
H 0.183 -2.992 0.260
H 1.546 -1.923 0.593
H 0.527 -2.328 -1.887
H -1.499 -1.222 -1.307
H -1.249 0.097 -3.324
H 0.149 0.945 -2.646
H -1.476 2.397 -1.674
H -2.776 1.215 -1.872
H 0.647 1.908 -0.625
H 1.636 0.482 -0.340

Rotational constants (GHz): 1.545, 0.941, 0.750

CS/C=C\C=N/CN, C5H10N2S

18
CS/C=C\C=N/CN
C 2.576 -2.944 -1.263
S 1.024 -2.041 -1.414
C 1.327 -0.764 -0.269
C 0.403 0.097 0.198
C -1.010 0.015 -0.152
N -1.937 0.841 0.156
C -1.582 2.033 0.925
N -2.704 2.909 1.168
H 2.534 -3.753 -1.988
H 2.686 -3.362 -0.266
H 3.417 -2.298 -1.500
H 2.361 -0.666 0.040
H 0.737 0.878 0.865
H -1.311 -0.856 -0.731
H -0.815 2.601 0.396
H -1.171 1.736 1.893
H -3.112 3.178 0.282
H -3.424 2.398 1.661

Rotational constants (GHz): 8.880, 0.542, 0.517

COCO[SiH2]c1ccc(OC)cc1, C9H14O3Si

27
COCO[SiH2]c1ccc(OC)cc1
C -1.693 -0.410 -2.327
O -0.836 -1.500 -2.632
C 0.154 -1.165 -3.554
O 1.120 -0.298 -3.018
Si 1.942 -0.694 -1.642
C 1.041 -0.291 -0.076
C 0.114 -1.175 0.502
C -0.561 -0.854 1.664
C -0.328 0.374 2.291
O -1.038 0.599 3.425
C -0.817 1.829 4.088
C 0.586 1.270 1.745
C 1.258 0.924 0.573
H -2.422 -0.774 -1.611
H -1.139 0.418 -1.886
H -2.205 -0.066 -3.229
H 0.613 -2.109 -3.848
H -0.276 -0.659 -4.421
H 2.241 -2.142 -1.687
H 3.170 0.118 -1.688
H -0.087 -2.127 0.026
H -1.271 -1.534 2.112
H 0.223 1.926 4.402
H -1.085 2.674 3.451
H -1.459 1.816 4.962
H 0.786 2.221 2.213
H 1.972 1.630 0.165

Rotational constants (GHz): 1.502, 0.355, 0.319